Calculated geometry and vibrations of N#C[C@@]1([C@@H](O)[C@@H](/C=N/O)CC2CCCCCC2)CCC[C@@H](Cl)CC1, C19H31ClN2O2 (gas phase, Å, at the energy minimum)

Frequencies (harmonic, cm-1): 29, 32, 46, 50, 58, 74, 82, 93, 116, 131, 146, 150, 160, 174, 183, 215, 229, 242, 255, 275, 281, 302, 328, 332, 336, 348, 357, 369, 378, 396, 435, 450, 462, 502, 516, 525, 543, 575, 586, 597, 615, 648, 678, 695, 739, 751, 762, 804, 822, 850, 863, 866, 875, 884, 914, 924, 940, 949, 960, 974, 977, 978, 1003, 1024, 1035, 1048, 1059, 1067, 1072, 1075, 1079, 1087, 1111, 1112, 1146, 1149, 1157, 1170, 1175, 1188, 1208, 1226, 1232, 1237, 1238, 1263, 1268, 1276, 1281, 1285, 1303, 1311, 1319, 1321, 1342, 1347, 1357, 1358, 1364, 1370, 1375, 1377, 1387, 1390, 1394, 1397, 1401, 1404, 1407, 1410, 1414, 1418, 1434, 1457, 1484, 1486, 1488, 1491, 1493, 1494, 1496, 1500, 1507, 1513, 1514, 1520, 1698, 2277, 2993, 3002, 3016, 3020, 3023, 3025, 3030, 3030, 3031, 3033, 3040, 3042, 3049, 3055, 3059, 3060, 3063, 3069, 3076, 3082, 3084, 3087, 3089, 3094, 3099, 3102, 3108, 3127, 3144, 3723, 3844
Zero-point energy: 305.1 kcal/mol
Entropy at 298.15 K (vibrations below 60 cm^-1 counted as 60): 692.0 J/(mol K)
Rotational constants (GHz): 0.268, 0.138, 0.105

55
N#C[C@@]1([C@@H](O)[C@@H](/C=N/O)CC2CCCCCC2)CCC[C@@H](Cl)CC1 C19H31ClN2O2
C -3.22 -1.78 3.38
H -3.59 -0.46 0.20
H -2.89 0.49 1.48
H 0.61 -1.36 -1.38
H -0.88 1.07 -4.42
C 0.25 2.77 -3.75
C 0.89 -0.36 -1.06
C 1.70 0.30 -2.18
Cl -5.25 -0.12 2.62
H 1.47 -1.26 2.26
H -0.03 0.20 -0.91
H 1.14 2.73 -4.38
H -0.49 3.35 -4.31
H 2.56 -0.34 -2.38
C -0.51 0.75 1.78
C 0.87 0.31 -3.47
C -1.70 -1.22 0.89
H -2.80 -2.76 3.14
C 0.56 3.53 -2.46
C -0.26 1.34 -3.56
H -0.36 3.96 -2.06
H 2.82 2.08 -2.65
H 1.49 -3.00 0.87
H 0.46 -0.69 -3.61
C 1.60 -0.48 0.30
N 3.29 -2.21 0.52
H 0.44 2.20 -0.76
H -1.41 -1.07 -0.14
H 4.72 -3.39 0.60
O 4.63 -2.51 0.25
H 3.75 -0.43 -0.36
H -0.55 -2.23 3.31
C 1.21 2.71 -1.34
C -3.93 -1.26 2.14
C -0.55 -0.72 1.81
H -2.01 -1.05 4.98
H 1.54 0.49 -4.31
H -3.98 -1.95 4.15
H -2.39 0.18 3.80
C -0.75 -1.15 3.28
H -1.77 -2.30 1.02
H -0.92 1.28 -2.69
H 0.02 -0.66 3.87
N -0.47 1.90 1.78
C 0.83 -1.28 1.37
C 2.99 -1.04 0.12
H 1.21 4.37 -2.71
C -2.11 -0.88 3.91
H 1.68 3.40 -0.64
C 2.26 1.68 -1.80
H 2.99 1.56 -1.00
H -4.46 -2.08 1.65
O 0.61 -2.62 0.98
C -3.04 -0.54 1.14
H 1.74 0.53 0.70